Computed interaction energies of OCC1CCC1 and c1ccccc1, H···C (gas phase, molecules kept rigid in the shapes that they have in contact, zero with the same shapes far apart, ±0.004 eV)

| distance (Å) | energy (eV) |
| --- | --- |
| 2.12 | -0.106 |
| 2.32 | -0.194 |
| 2.52 | -0.213 |
| 2.72 | -0.202 |
| 2.92 | -0.178 |
| 3.22 | -0.139 |
| 3.52 | -0.105 |
| 4.02 | -0.066 |
| 4.52 | -0.042 |
| 5.52 | -0.019 |
| 6.52 | -0.010 |
| 8.52 | -0.003 |